Calculated conformers (isolated molecules, atoms numbered as in the SMILES, hydrogens last, machine-learned potential, ±0.4 kJ/mol):

C1CC[C@H]2C[C@H]3CCNCC[C@H]3CCC[C@@H]2C1

conformer	shape	energy above the lowest (kJ/mol)
1	C5 on C4 equatorial; C15 on C16 equatorial	0.00
2	C5 on C4 equatorial; C15 on C16 equatorial	0.03
3	C5 on C4 equatorial; C15 on C16 equatorial	2.23
4	differs in other angles	23.00
5	differs in other angles	25.27

C1CC[C@H]2C[C@H]3CCNCC[C@@H]3CCC[C@@H]2C1

conformer	shape	energy above the lowest (kJ/mol)
1	C5 on C4 equatorial; C15 on C16 equatorial	0.00
2	C5 on C4 equatorial; C15 on C16 equatorial	6.55
3	C5 on C4 equatorial; C15 on C16 equatorial	14.69
4	differs in other angles	21.13
5	differs in other angles	22.07

C1CC[C@H]2C[C@@H]3CCNCC[C@H]3CCC[C@H]2C1

conformer	shape	energy above the lowest (kJ/mol)
1	C5 on C4 axial; C15 on C16 equatorial	0.00
2	C5 on C4 axial; C15 on C16 equatorial	6.77
3	differs in other angles	28.45

S[C@H]1CCC=C1[C@H]1CO1

conformer	shape	energy above the lowest (kJ/mol)
1	H10-S1-C2-C3 -65°; C5-C6-C7-C8 -71°	0.00
2	H10-S1-C2-C3 73°; C5-C6-C7-C8 -71°	7.00
3	H10-S1-C2-C3 -77°; C5-C6-C7-C8 26°	7.92

S[C@H]1CCC=C1[C@@H]1CO1

conformer	shape	energy above the lowest (kJ/mol)
1	H10-S1-C2-C3 72°; C5-C6-C7-C8 70°	0.00
2	H10-S1-C2-C3 -61°; C5-C6-C7-C8 70°	0.05
3	H10-S1-C2-C3 -61°; C5-C6-C7-C8 -39°	1.95
4	H10-S1-C2-C3 81°; C5-C6-C7-C8 -38°	4.27
5	H10-S1-C2-C3 79°; C5-C6-C7-C8 -31°	10.14

CO[C@](O)(CSC)c1ccc(N)cc1

conformer	shape	energy above the lowest (kJ/mol)
1	C1-O2-C3-O4 -58°; O2-C3-O4-H18 -73°; O2-C3-C5-S6 72°; C3-C5-S6-C7 -82°; O2-C3-C8-C9 42°	0.00
2	C1-O2-C3-O4 -58°; O2-C3-O4-H18 -69°; O2-C3-C5-S6 65°; C3-C5-S6-C7 131°; O2-C3-C8-C9 -140°	7.90
3	C1-O2-C3-O4 -60°; O2-C3-O4-H18 -152°; O2-C3-C5-S6 168°; C3-C5-S6-C7 84°; O2-C3-C8-C9 -128°	11.60
4	C1-O2-C3-O4 -58°; O2-C3-O4-H18 -62°; O2-C3-C5-S6 -63°; C3-C5-S6-C7 82°; O2-C3-C8-C9 -147°	17.06
5	C1-O2-C3-O4 63°; O2-C3-O4-H18 69°; O2-C3-C5-S6 -53°; C3-C5-S6-C7 -174°; O2-C3-C8-C9 19°	19.35